**Conformers of OC/N=C/CC1CC1, calculated (isolated molecules, atoms numbered as in the SMILES, hydrogens last, ±0.004 eV)**

conformer: shape | ΔE (eV)
- 1: H9-O1-C2-N3 -46°; O1-C2-N3-C4 -126°; N3-C4-C5-C6 -122°; C4-C5-C6-C7 -153° | 0.000
- 2: H9-O1-C2-N3 47°; O1-C2-N3-C4 127°; N3-C4-C5-C6 -116°; C4-C5-C6-C7 81° | 0.007
- 3: H9-O1-C2-N3 47°; O1-C2-N3-C4 127°; N3-C4-C5-C6 120°; C4-C5-C6-C7 -150° | 0.008
- 4: H9-O1-C2-N3 -47°; O1-C2-N3-C4 -126°; N3-C4-C5-C6 3°; C4-C5-C6-C7 87° | 0.021
- 5: H9-O1-C2-N3 -48°; O1-C2-N3-C4 -126°; N3-C4-C5-C6 -105°; C4-C5-C6-C7 -29° | 0.055

19
OC/N=C/CC1CC1 conformer 1, 0.000 eV
O 3.56 1.40 -0.93
C 3.01 0.81 0.23
N 2.01 -0.17 -0.15
C 0.86 -0.05 0.37
C -0.26 -0.99 0.06
C -1.45 -0.25 -0.50
C -2.82 -0.82 -0.33
C -2.41 0.41 0.44
H 3.75 0.69 -1.54
H 2.59 1.63 0.82
H 3.78 0.30 0.81
H 0.63 0.77 1.07
H -0.57 -1.50 0.97
H 0.10 -1.74 -0.64
H -1.26 0.27 -1.43
H -2.91 -1.74 0.22
H -3.53 -0.70 -1.13
H -2.23 0.30 1.50
H -2.85 1.36 0.15

19
OC/N=C/CC1CC1 conformer 2, 0.007 eV
O -1.89 3.24 -1.55
C -0.68 2.62 -1.18
N -0.94 1.37 -0.49
C -0.36 0.34 -0.94
C -0.51 -1.00 -0.28
C 0.81 -1.48 0.27
C 1.27 -0.95 1.60
C 0.82 -2.38 1.47
H -2.46 3.21 -0.78
H -0.11 3.25 -0.50
H -0.11 2.48 -2.11
H 0.31 0.39 -1.80
H -0.88 -1.72 -1.02
H -1.24 -0.91 0.52
H 1.59 -1.66 -0.47
H 0.61 -0.26 2.10
H 2.33 -0.76 1.74
H -0.13 -2.65 1.89
H 1.57 -3.15 1.52

19
OC/N=C/CC1CC1 conformer 3, 0.008 eV
O 1.57 2.91 1.55
C 0.79 1.92 2.18
N -0.13 1.34 1.23
C -0.13 0.07 1.12
C -1.02 -0.65 0.17
C -0.22 -1.46 -0.83
C -0.77 -1.69 -2.20
C 0.40 -0.75 -2.00
H 0.96 3.46 1.04
H 0.19 2.35 2.99
H 1.49 1.19 2.59
H 0.56 -0.55 1.72
H -1.63 0.09 -0.36
H -1.69 -1.31 0.72
H 0.36 -2.27 -0.40
H -1.73 -1.25 -2.43
H -0.58 -2.64 -2.68
H 0.21 0.31 -2.08
H 1.37 -1.07 -2.34

19
OC/N=C/CC1CC1 conformer 4, 0.021 eV
O -2.76 0.59 2.45
C -2.53 -0.28 1.37
N -1.23 -0.02 0.79
C -1.19 0.21 -0.45
C 0.08 0.48 -1.19
C 1.32 0.40 -0.34
C 2.00 -0.93 -0.17
C 2.64 0.14 -1.01
H -1.97 0.57 3.00
H -3.35 -0.10 0.67
H -2.55 -1.32 1.69
H -2.11 0.22 -1.05
H -0.01 1.47 -1.65
H 0.16 -0.22 -2.02
H 1.33 1.05 0.52
H 2.44 -1.15 0.79
H 1.57 -1.77 -0.68
H 2.64 0.01 -2.09
H 3.52 0.64 -0.62